Calculated bonds broken and formed (isolated molecules, 298.15 K, bond dissociation enthalpies in kcal/mol, ±0.5 kcal/mol)

COC(=O)C1CCC=C1C + chlorine (ClCl) -> CC1=CCCC1C(=O)OCCl + hydrogen chloride (Cl): ΔH -28.9 kcal/mol
  broken: C-H in COC(=O)C1CCC=C1C 99.3, Cl-Cl in chlorine (ClCl) 57.8
  formed: C-Cl in CC1=CCCC1C(=O)OCCl 83.0, H-Cl in hydrogen chloride (Cl) 103.0